## Bond dissociation enthalpies, computed (gas phase, 298.15 K, ±0.02 eV)

### O=c1cc(-c2ccc(C(F)(F)F)cc2)cc[nH]1

bond: radicals formed | bond dissociation enthalpy (eV)
C-F: O=c1cc(-c2ccc([C](F)F)cc2)cc[nH]1 + [F] | 5.115
C-C: O=c1c[c]cc[nH]1 + FC(F)(F)c1cc[c]cc1 | 5.057
C-H: O=c1cc(-c2ccc(C(F)(F)F)cc2)[c]c[nH]1 + [H] | 5.053
C-H: O=c1[c]c(-c2ccc(C(F)(F)F)cc2)cc[nH]1 + [H] | 5.026
C-H: O=c1cc(-c2c[c]c(C(F)(F)F)cc2)cc[nH]1 + [H] | 4.959
C-H: O=c1cc(-c2ccc(C(F)(F)F)cc2)c[c][nH]1 + [H] | 4.915
C-H: O=c1cc(-c2[c]cc(C(F)(F)F)cc2)cc[nH]1 + [H] | 4.901
C-C: O=c1cc(-c2cc[c]cc2)cc[nH]1 + F[C](F)F | 4.787
N-H: O=C1C=C(c2ccc(C(F)(F)F)cc2)C=C[N]1 + [H] | 4.200

### C=COCC(=C)c1ccc(C)cc1

C-C: C=[C]COC=C + Cc1cc[c]cc1 | 4.967
C-H: [CH]=COCC(=C)c1ccc(C)cc1 + [H] | 4.889
C-H: C=COCC(=C)c1c[c]c(C)cc1 + [H] | 4.876
C-H: [CH]=C(COC=C)c1ccc(C)cc1 + [H] | 4.855
C-H: C=COCC(=C)c1[c]cc(C)cc1 + [H] | 4.823
C-H: C=[C]OCC(=C)c1ccc(C)cc1 + [H] | 4.774
C-C: C=COCC(=C)c1cc[c]cc1 + [CH3] | 4.488
C-O: [CH]=C + C=C(C[O])c1ccc(C)cc1 | 4.368
C-C: [CH2]OC=C + C=[C]c1ccc(C)cc1 | 3.939
C-H: [CH2]c1ccc(C(=C)COC=C)cc1 + [H] | 3.835
C-H: C=CO[CH]C(=C)c1ccc(C)cc1 + [H] | 3.626
C-O: C=C[O] + [CH2]C(=C)c1ccc(C)cc1 | 2.221

### CC1CCCC(C2CC2)N1

C-H: CC1CCCC(C2[CH]C2)N1 + [H] | 4.720
C-H: CC1CCCC([C]2CC2)N1 + [H] | 4.668
C-H: [CH2]C1CCCC(C2CC2)N1 + [H] | 4.430
C-H: CC1[CH]CCC(C2CC2)N1 + [H] | 4.367
C-H: CC1CC[CH]C(C2CC2)N1 + [H] | 4.367
C-H: CC1C[CH]CC(C2CC2)N1 + [H] | 4.291
N-H: CC1CCCC(C2CC2)[N]1 + [H] | 4.151
C-C: CC1CCC[CH]N1 + [CH]1CC1 | 4.036
C-H: C[C]1CCCC(C2CC2)N1 + [H] | 3.952
C-H: CC1CCC[C](C2CC2)N1 + [H] | 3.939
C-C: [CH3] + [CH]1CCCC(C2CC2)N1 | 3.631

### c1ccc(-c2cocc2C2CC2)cc1

C-C: [c]1ccccc1 + [c]1cocc1C1CC1 | 5.406
C-H: [c]1occ(-c2ccccc2)c1C1CC1 + [H] | 5.183
C-H: [c]1occ(C2CC2)c1-c1ccccc1 + [H] | 5.180
C-C: [c]1cocc1-c1ccccc1 + [CH]1CC1 | 5.168
C-H: [c]1ccc(-c2cocc2C2CC2)cc1 + [H] | 4.896
C-H: [c]1ccccc1-c1cocc1C1CC1 + [H] | 4.879
C-H: [c]1cccc(-c2cocc2C2CC2)c1 + [H] | 4.877
C-H: [CH]1CC1c1cocc1-c1ccccc1 + [H] | 4.717
C-H: c1ccc(-c2cocc2[C]2CC2)cc1 + [H] | 4.281

### Cc1ccc(C(O)CN(C)C)cc1

C-H: Cc1[c]cc(C(O)CN(C)C)cc1 + [H] | 4.867
C-H: Cc1c[c]c(C(O)CN(C)C)cc1 + [H] | 4.865
O-H: Cc1ccc(C([O])CN(C)C)cc1 + [H] | 4.503
C-C: [CH3] + CN(C)CC(O)c1cc[c]cc1 | 4.476
C-C: Cc1cc[c]cc1 + CN(C)C[CH]O | 4.268
C-H: [CH2]N(C)CC(O)c1ccc(C)cc1 + [H] | 4.100
C-H: Cc1ccc(C(O)[CH]N(C)C)cc1 + [H] | 4.096
C-H: [CH2]c1ccc(C(O)CN(C)C)cc1 + [H] | 3.939
C-O: Cc1ccc([CH]CN(C)C)cc1 + [OH] | 3.739
C-N: [CH2]C(O)c1ccc(C)cc1 + C[N]C | 3.607
C-H: Cc1ccc([C](O)CN(C)C)cc1 + [H] | 3.546
C-N: C[N]CC(O)c1ccc(C)cc1 + [CH3] | 3.408
C-C: Cc1ccc([CH]O)cc1 + [CH2]N(C)C | 3.010

### CC#CC(C)(O)O

C-C: [CH3] + [C]#CC(C)(O)O | 5.480
C-C: [C]#CC + C[C](O)O | 5.116
O-H: CC#CC(C)([O])O + [H] | 4.687
C-H: [CH2]C(O)(O)C#CC + [H] | 4.499
C-H: [CH2]C#CC(C)(O)O + [H] | 3.968
C-O: CC#C[C](C)O + [OH] | 3.739
C-C: CC#C[C](O)O + [CH3] | 3.507